# Vibrations, calculated (isolated molecules, harmonic)

## CC(=O)Oc1cc([N+](=O)[O-])n[nH]1, C5H5N3O4

Harmonic vibrations (cm^-1): 42, 53, 72, 95, 136, 179, 234, 312, 368, 370, 470, 546, 586, 606, 621, 652, 718, 760, 771, 812, 840, 923, 996, 1024, 1050, 1073, 1142, 1201, 1257, 1300, 1377, 1414, 1446, 1464, 1479, 1486, 1533, 1603, 1621, 1817, 3070, 3146, 3190, 3308, 3659
Zero-point energy: 72.7 kcal/mol
Entropy at 298.15 K (vibrations below 60 cm^-1 counted as 60): 435.0 J/(mol K)
Rotational constants (GHz): 3.497, 0.442, 0.394

## CC(=O)c1cc(-c2ccc(C#N)cc2)n[nH]1, C12H9N3O

Harmonic vibrations (cm^-1): 13, 45, 73, 80, 111, 122, 142, 198, 208, 249, 314, 382, 404, 417, 468, 519, 545, 555, 558, 584, 638, 645, 655, 690, 717, 744, 790, 825, 849, 868, 960, 972, 975, 998, 1028, 1039, 1049, 1067, 1130, 1151, 1200, 1211, 1223, 1250, 1307, 1323, 1341, 1389, 1416, 1448, 1474, 1478, 1483, 1489, 1564, 1593, 1614, 1663, 1742, 2279, 3049, 3120, 3170, 3194, 3204, 3212, 3219, 3268, 3651
Zero-point energy: 117.7 kcal/mol
Entropy at 298.15 K (vibrations below 60 cm^-1 counted as 60): 494.1 J/(mol K)
Rotational constants (GHz): 2.229, 0.203, 0.186

## CC(=O)c1cc(-c2ccc([N+](=O)[O-])cc2)n[nH]1, C11H9N3O3

Harmonic vibrations (cm^-1): 14, 44, 55, 72, 81, 113, 125, 166, 218, 231, 261, 344, 374, 414, 417, 491, 502, 534, 548, 563, 636, 639, 643, 689, 701, 721, 734, 773, 827, 849, 866, 882, 960, 972, 985, 1004, 1028, 1034, 1049, 1067, 1123, 1134, 1152, 1199, 1212, 1249, 1312, 1334, 1344, 1385, 1387, 1414, 1448, 1474, 1479, 1483, 1487, 1555, 1582, 1597, 1654, 1655, 1742, 3048, 3120, 3170, 3199, 3215, 3236, 3236, 3270, 3650
Zero-point energy: 120.3 kcal/mol
Entropy at 298.15 K (vibrations below 60 cm^-1 counted as 60): 512.2 J/(mol K)
Rotational constants (GHz): 1.901, 0.171, 0.157

## CC(=O)c1cc(-c2ccccc2)[nH]n1, C11H10N2O

Harmonic vibrations (cm^-1): 39, 51, 78, 89, 113, 174, 196, 268, 312, 398, 408, 444, 501, 528, 545, 593, 626, 636, 696, 704, 706, 715, 776, 844, 858, 932, 954, 980, 989, 1002, 1008, 1018, 1048, 1050, 1069, 1101, 1143, 1175, 1201, 1206, 1256, 1296, 1332, 1358, 1393, 1437, 1458, 1469, 1478, 1491, 1508, 1530, 1610, 1632, 1663, 1750, 3056, 3128, 3169, 3174, 3186, 3194, 3203, 3212, 3281, 3663
Zero-point energy: 118.8 kcal/mol
Entropy at 298.15 K (vibrations below 60 cm^-1 counted as 60): 458.2 J/(mol K)
Rotational constants (GHz): 2.374, 0.318, 0.286

## CC(=O)c1cc(-c2cccs2)[nH]n1, C9H8N2OS

Harmonic vibrations (cm^-1): 30, 51, 80, 84, 110, 180, 184, 265, 330, 392, 436, 497, 519, 538, 572, 594, 638, 660, 696, 707, 714, 763, 838, 849, 865, 921, 936, 955, 1001, 1048, 1051, 1070, 1100, 1135, 1200, 1238, 1256, 1303, 1386, 1394, 1425, 1466, 1470, 1478, 1481, 1508, 1558, 1634, 1750, 3056, 3129, 3170, 3219, 3232, 3258, 3283, 3655
Zero-point energy: 97.7 kcal/mol
Entropy at 298.15 K (vibrations below 60 cm^-1 counted as 60): 455.0 J/(mol K)
Rotational constants (GHz): 2.404, 0.331, 0.295